Tautomeric equilibria, calculated (isolated molecules, 298.15 K, ±1.7 kJ/mol)

tautomer A: tautomer B | ΔH (A to B) (kJ/mol) | ΔG (A to B) (kJ/mol)
- N#CC=C(O)C=CCO: N#CCC(=O)C=CCO | -6.5 | -9.1